## Conformers, calculated (gas phase, atoms numbered as in the SMILES, hydrogens last, ±0.4 kJ/mol)

### CC(C)[C@@H]1CCCCCc2nc[nH]c21

conformer,shape,ΔE (kJ/mol)
1,C1-C2-C4-C5 -176°,0.0
2,C1-C2-C4-C5 -166°,6.2
3,C1-C2-C4-C5 -174°,6.4
4,C1-C2-C4-C5 59°,7.7
5,C1-C2-C4-C5 -79°,10.6

### CC(C)[C@@H]1CCCCS1

conformer,shape,ΔE (kJ/mol)
1,C1-C2-C4-C5 -172°; C2 on C4 equatorial,0.0
2,C1-C2-C4-C5 68°,17.2
3,C1-C2-C4-C5 -175°,21.2
4,C1-C2-C4-C5 58°,23.3

### CC(C)[C@@H]1CCCCS[C@@H](S(N)(=O)=O)[C@@H]1C[C@H](Cl)CC1(O)CC1

conformer,shape,ΔE (kJ/mol)
1,C1-C2-C4-C5 -166°; S9-C10-S11-N12 57°; C10-S11-N12-H41 -68°; C10-C15-C16-C17 103°; C15-C16-C17-Cl18 177°; hydrogen bond N12-H···O21 2.24 Å; hydrogen bond O21-H···O13 1.91 Å,0.0
2,C1-C2-C4-C5 -165°; S9-C10-S11-N12 67°; C10-S11-N12-H41 98°; C10-C15-C16-C17 159°; C15-C16-C17-Cl18 89°; hydrogen bond N12-H···O21 2.13 Å; hydrogen bond O21-H···O13 1.81 Å,3.2
3,C1-C2-C4-C5 -48°; S9-C10-S11-N12 -49°; C10-S11-N12-H41 52°; C10-C15-C16-C17 114°; C15-C16-C17-Cl18 -170°,9.8
4,C1-C2-C4-C5 -60°; S9-C10-S11-N12 38°; C10-S11-N12-H41 -65°; C10-C15-C16-C17 73°; C15-C16-C17-Cl18 -168°,11.4
5,C1-C2-C4-C5 59°; S9-C10-S11-N12 50°; C10-S11-N12-H41 -65°; C10-C15-C16-C17 153°; C15-C16-C17-Cl18 -45°; hydrogen bond O21-H···O13 2.14 Å,16.5

### CC(C)[C@@H]1CCCCS[C@@H](S(N)(=O)=O)[C@H]1C[C@@H](Cl)CC1(O)CC1

conformer,shape,ΔE (kJ/mol)
1,C1-C2-C4-C5 63°; S9-C10-S11-N12 -67°; C10-S11-N12-H41 95°; C10-C15-C16-C17 56°; C15-C16-C17-Cl18 66°; hydrogen bond O21-H···O13 1.95 Å,0.0
2,C1-C2-C4-C5 -40°; S9-C10-S11-N12 60°; C10-S11-N12-H41 -127°; C10-C15-C16-C17 -151°; C15-C16-C17-Cl18 70°,11.3
3,C1-C2-C4-C5 -70°; S9-C10-S11-N12 48°; C10-S11-N12-H41 -118°; C10-C15-C16-C17 -61°; C15-C16-C17-Cl18 151°; hydrogen bond N12-H···O21 2.05 Å; hydrogen bond O21-H···O14 1.86 Å,12.2
4,C1-C2-C4-C5 -66°; S9-C10-S11-N12 -178°; C10-S11-N12-H41 -121°; C10-C15-C16-C17 56°; C15-C16-C17-Cl18 75°,13.5
5,C1-C2-C4-C5 63°; S9-C10-S11-N12 -69°; C10-S11-N12-H41 96°; C10-C15-C16-C17 73°; C15-C16-C17-Cl18 81°; hydrogen bond O21-H···O14 1.92 Å,23.9

### CC(C)[C@@H]1CCCCS[C@@]1(Oc1nnns1)C(F)F

conformer,shape,ΔE (kJ/mol)
1,C1-C2-C4-C5 -65°; S9-C10-O11-C12 56°; C10-O11-C12-N13 5°; S9-C10-C17-F18 84°,0.0
2,C1-C2-C4-C5 59°; S9-C10-O11-C12 44°; C10-O11-C12-N13 151°; S9-C10-C17-F18 69°,12.6
3,C1-C2-C4-C5 59°; S9-C10-O11-C12 9°; C10-O11-C12-N13 -90°; S9-C10-C17-F18 -47°,21.1
4,C1-C2-C4-C5 -78°; S9-C10-O11-C12 142°; C10-O11-C12-N13 12°; S9-C10-C17-F18 51°,23.7

### CC(C)[C@@H]1CCCCS[C@]1(Oc1nnns1)C(F)F

conformer,shape,ΔE (kJ/mol)
1,C1-C2-C4-C5 -81°; S9-C10-O11-C12 58°; C10-O11-C12-N13 16°; S9-C10-C17-F18 47°,0.0
2,C1-C2-C4-C5 37°; S9-C10-O11-C12 60°; C10-O11-C12-N13 12°; S9-C10-C17-F18 165°,3.2
3,C1-C2-C4-C5 -78°; S9-C10-O11-C12 -48°; C10-O11-C12-N13 -146°; S9-C10-C17-F18 51°,8.7
4,C1-C2-C4-C5 57°; S9-C10-O11-C12 61°; C10-O11-C12-N13 9°; S9-C10-C17-F18 -83°,15.0
5,C1-C2-C4-C5 -61°; S9-C10-O11-C12 60°; C10-O11-C12-N13 14°; S9-C10-C17-F18 170°,15.2